Isomers (computed, gas phase, 298.15 K, from a machine-learned potential, ±1.2 kJ/mol):

**C6H10BrNO3**

{"isomer": "NC(=O)[C@@H]1CCO[C@@H](Br)CO1", "delta_h_relative_to_the_lowest_isomer_listed_kj_per_mol": 0}
{"isomer": "NC(=O)[C@@H]1CCO[C@H](Br)CO1", "delta_h_relative_to_the_lowest_isomer_listed_kj_per_mol": 13}

**C16H21F3N2O2S**

{"isomer": "C=CCc1cccc(N(C)[C@@H]2SCC[C@H](C(O)(F)F)[C@@H]2F)c1NO", "delta_h_relative_to_the_lowest_isomer_listed_kj_per_mol": 0}
{"isomer": "C=CCc1cccc(N(C)[C@@H]2SCC[C@@H](C(O)(F)F)[C@H]2F)c1NO", "delta_h_relative_to_the_lowest_isomer_listed_kj_per_mol": 2}
{"isomer": "C=CCc1cccc(N(C)[C@@H]2SCC[C@H](C(O)(F)F)[C@H]2F)c1NO", "delta_h_relative_to_the_lowest_isomer_listed_kj_per_mol": 3}
{"isomer": "C=CCc1cccc(N(C)[C@@H]2SCC[C@@H](C(O)(F)F)[C@@H]2F)c1NO", "delta_h_relative_to_the_lowest_isomer_listed_kj_per_mol": 7}